Calculated bonds broken and formed (isolated molecules, 298.15 K, bond dissociation enthalpies in kJ/mol, ±2 kJ/mol)

CC(C)C(=O)C=CCO + BrBr -> Br + CC(CBr)C(=O)C=CCO; broken H-C in CC(C)C(=O)C=CCO 427.5, Br-Br in BrBr 192.5; formed H-Br in Br 364.7, C-Br in CC(CBr)C(=O)C=CCO 298.3; ΔH 620.0 - 663.0 = -43.0 kJ/mol

NC(=O)c1cc(F)no1 + Br -> Fc1cc(Br)on1 + NC=O; broken C-C in NC(=O)c1cc(F)no1 448.1, Br-H in Br 364.7; formed C-Br in Fc1cc(Br)on1 353.0, C-H in NC=O 392.6; ΔH 812.8 - 745.6 = 67.2 kJ/mol